Computed reaction thermochemistry (gas phase, 298.15 K, from a machine-learned potential, ±0.7 kcal/mol):

reaction                                                                              type                                             heat of reaction (kcal/mol)  Gibbs energy of reaction (kcal/mol)
Nc1ccc(C=O)o1 + O[N+](=O)[O-] -> Nc1oc(C=O)cc1[N+](=O)[O-] + O                        nitration of the aromatic ring with nitric acid  -32.6                        -31.2
Nc1ccc(C=O)o1 + CO -> COC(O)c1ccc(N)o1                                                addition of methanol to the carbonyl group       -5.3                         6.7
Nc1ccc(C=O)o1 + ClCl -> Nc1cc(Cl)c(C=O)o1 + Cl                                        chlorination of the aromatic ring                -26.1                        -25.7
Nc1ccc(C=O)o1 + O -> Nc1ccc(C(O)O)o1                                                  hydration of the carbonyl group                  -1.0                         9.7
Nc1ccc(N)o1 + ClCl -> Nc1cc(Cl)c(N)o1 + Cl                                            chlorination of the aromatic ring                -27.7                        -27.8
Nc1ccc(N)o1 + O[N+](=O)[O-] -> Nc1cc([N+](=O)[O-])c(N)o1 + O                          nitration of the aromatic ring with nitric acid  -35.7                        -34.2
O=C(O)c1ccc(C(F)(F)F)o1 + O[N+](=O)[O-] -> O=C(O)c1cc([N+](=O)[O-])c(C(F)(F)F)o1 + O  nitration of the aromatic ring with nitric acid  -19.4                        -17.8
O=C(O)c1ccc(C(F)(F)F)o1 + CO -> COC(=O)c1ccc(C(F)(F)F)o1 + O                          esterification with methanol                     -5.4                         -4.2
O=C(O)c1ccc(C(F)(F)F)o1 + C -> Cc1ccc(C(F)(F)F)o1 + O=CO                              exchange of groups with methane                  4.1                          1.7
O=C(O)c1ccc(C(F)(F)F)o1 + O[N+](=O)[O-] -> O=C(O)c1oc(C(F)(F)F)cc1[N+](=O)[O-] + O    nitration of the aromatic ring with nitric acid  -19.6                        -17.6
O=C(O)c1ccc(C2CC2)o1 + O[N+](=O)[O-] -> O=C(O)c1oc(C2CC2)cc1[N+](=O)[O-] + O          nitration of the aromatic ring with nitric acid  -22.2                        -20.3
O=C(O)c1ccc(C2CC2)o1 + C -> Cc1ccc(C2CC2)o1 + O=CO                                    exchange of groups with methane                  8.1                          5.7
O=C(O)c1ccc(C2CC2)o1 + ClCl -> O=C(O)c1ccc(C2CC2Cl)o1 + Cl                            chlorination of a saturated carbon               -27.6                        -27.1
O=C(O)c1ccc(C2CC2)o1 + ClCl -> O=C(O)c1cc(Cl)c(C2CC2)o1 + Cl                          chlorination of the aromatic ring                -26.2                        -25.8